Tautomeric equilibria, calculated (gas phase, 298.15 K, ±0.3 to 0.7 kcal/mol):

{"tautomer_a": "CC(=O)CC1=CC1CN", "tautomer_b": "CC(=O)C=C1CC1CN", "delta_h_a_to_b_kcal_per_mol": -15.8, "delta_g_a_to_b_kcal_per_mol": -15.5, "b_at_equilibrium": ">99"}
{"tautomer_a": "CC(=O)CC1=CC1CN", "tautomer_b": "C=C(O)CC1=C(CN)C1", "delta_h_a_to_b_kcal_per_mol": 8.0, "delta_g_a_to_b_kcal_per_mol": 8.9, "b_at_equilibrium": "<1"}
{"tautomer_a": "CC(=O)CC1=CC1CN", "tautomer_b": "CC(=O)CC1=C(CN)C1", "delta_h_a_to_b_kcal_per_mol": -1.5, "delta_g_a_to_b_kcal_per_mol": -1.9, "b_at_equilibrium": 96}
{"tautomer_a": "CC(=O)CC1=CC1CN", "tautomer_b": "C=C(O)CC1=CC1CN", "delta_h_a_to_b_kcal_per_mol": 7.5, "delta_g_a_to_b_kcal_per_mol": 9.0, "b_at_equilibrium": "<1"}
{"tautomer_a": "CC(=O)NC1=CC1", "tautomer_b": "CC(O)=NC1=CC1", "delta_h_a_to_b_kcal_per_mol": 11.5, "delta_g_a_to_b_kcal_per_mol": 11.3, "b_at_equilibrium": "<1"}
{"tautomer_a": "CC(=O)NC1=CC1", "tautomer_b": "C=C(O)NC1=CC1", "delta_h_a_to_b_kcal_per_mol": 22.1, "delta_g_a_to_b_kcal_per_mol": 21.7, "b_at_equilibrium": "<1"}
{"tautomer_a": "CC(=O)NC1C=C1C(C)(C)C", "tautomer_b": "CC(O)=NC1C=C1C(C)(C)C", "delta_h_a_to_b_kcal_per_mol": 13.1, "delta_g_a_to_b_kcal_per_mol": 13.2, "b_at_equilibrium": "<1"}
{"tautomer_a": "CC(=O)NC1C=C1C(C)(C)C", "tautomer_b": "C=C(O)NC1C=C1C(C)(C)C", "delta_h_a_to_b_kcal_per_mol": 24.4, "delta_g_a_to_b_kcal_per_mol": 25.1, "b_at_equilibrium": "<1"}
{"tautomer_a": "CC(=O)NC1C=C1[SiH3]", "tautomer_b": "CC(O)=NC1C=C1[SiH3]", "delta_h_a_to_b_kcal_per_mol": 11.5, "delta_g_a_to_b_kcal_per_mol": 11.9, "b_at_equilibrium": "<1"}
{"tautomer_a": "CC(=O)NC1C=C1[SiH3]", "tautomer_b": "C=C(O)NC1C=C1[SiH3]", "delta_h_a_to_b_kcal_per_mol": 23.1, "delta_g_a_to_b_kcal_per_mol": 24.2, "b_at_equilibrium": "<1"}
{"tautomer_a": "CC(=O)NC1C=C1c1ccc(C(F)(F)F)cc1", "tautomer_b": "CC(O)=NC1C=C1c1ccc(C(F)(F)F)cc1", "delta_h_a_to_b_kcal_per_mol": 13.3, "delta_g_a_to_b_kcal_per_mol": 13.6, "b_at_equilibrium": "<1"}
{"tautomer_a": "CC(=O)NC1C=C1c1ccc(C(F)(F)F)cc1", "tautomer_b": "C=C(O)NC1C=C1c1ccc(C(F)(F)F)cc1", "delta_h_a_to_b_kcal_per_mol": 25.1, "delta_g_a_to_b_kcal_per_mol": 25.9, "b_at_equilibrium": "<1"}
{"tautomer_a": "CC(=O)OC1=CC1", "tautomer_b": "C=C(O)OC1=CC1", "delta_h_a_to_b_kcal_per_mol": 25.6, "delta_g_a_to_b_kcal_per_mol": 25.8, "b_at_equilibrium": "<1"}